A relaxed molecule: computed positions (Å); atoms in the order of the SMILES, hydrogens last

atom x y z
C1 2.472 0.921 -3.409
C2 2.317 1.306 -2.276
C3 2.105 1.754 -0.927
C4 1.094 2.833 -0.650
C5 0.780 1.418 -0.255
C6 0.803 1.032 1.166
C7 0.105 0.022 1.710
Si8 -1.043 -1.160 0.824
C9 -0.133 -2.059 -0.539
C10 -2.515 -0.246 0.120
C11 -1.641 -2.399 2.087
H12 2.617 0.586 -4.405
H13 2.975 1.729 -0.286
H14 1.325 3.530 0.143
H15 0.570 3.245 -1.498
H16 0.081 0.896 -0.891
H17 1.458 1.636 1.791
H18 0.245 -0.126 2.778
H19 -0.800 -2.755 -1.053
H20 0.696 -2.636 -0.127
H21 0.279 -1.378 -1.284
H22 -3.069 0.259 0.911
H23 -2.219 0.509 -0.609
H24 -3.197 -0.939 -0.377
H25 -2.334 -3.112 1.637
H26 -0.809 -2.964 2.509
H27 -2.161 -1.905 2.910

Bonds of each atom but hydrogen, with their lengths:
C1: C2 1.207, H12 1.061
C2: C1 1.207, C3 1.437
C3: C2 1.437, C4 1.504, C5 1.523, H13 1.081
C4: C3 1.504, C5 1.502, H14 1.081, H15 1.079
C5: C3 1.523, C4 1.502, C6 1.473, H16 1.080
C6: C5 1.473, C7 1.343, H17 1.088
C7: C6 1.343, Si8 1.871, H18 1.087
Si8: C7 1.871, C9 1.869, C10 1.870, C11 1.868
C9: Si8 1.869, H19 1.092, H20 1.091, H21 1.090
C10: Si8 1.870, H22 1.090, H23 1.090, H24 1.092
C11: Si8 1.868, H25 1.091, H26 1.091, H27 1.092

Double bond: C6=C7
Triple bond: C1#C2

SMILES: C#C[C@H]1C[C@@H]1/C=C\[Si](C)(C)C